**Computed isomers (isolated molecules, 298.15 K)**

C6H6F2N2O (±2 kJ/mol):

isomer: relative enthalpy (kJ/mol)
COC(F)(F)c1ccncn1: 0.0
O/N=C/C(F)(F)c1cc[nH]c1: 149.7

C12H15ClN2O4S (±1.3 kJ/mol):

CC/C(=C\C=N\O)[C@](Cl)(Cc1nccs1)OC(=O)OC: 0.0
CC/C(=C\C=N/O)[C@](Cl)(Cc1nccs1)OC(=O)OC: 0.5
CC/C(=C/C=N/O)[C@](Cl)(Cc1nccs1)OC(=O)OC: 4.5
CC/C(=C/C=N\O)[C@](Cl)(Cc1nccs1)OC(=O)OC: 8.6

C13H24ClN2O3PS (±1.3 kJ/mol):

CC(=O)N[C@H]1O[C@H](N(C(C)=O)[C@H](C)CP(C)C)[C@](C)(Cl)S1: 0.0
CC(=O)N[C@H]1O[C@H](N(C(C)=O)[C@H](C)CP(C)C)[C@@](C)(Cl)S1: 5.1
CC(=O)N[C@H]1O[C@H](N(C(C)=O)[C@@H](C)CP(C)C)[C@](C)(Cl)S1: 15.8

C8H11F3O2 (±1 kJ/mol):

FC(F)(F)O[C@]12CCCO[C@H]1CC2: 0.0
FC(F)(F)O[C@]12CCCO[C@@H]1CC2: 41.9

C8H10F3NO3 (±1 kJ/mol):

C=C[C@H](N/C=C\CC(=O)O)OC(F)(F)F: 0.0
C=C[C@H](N/C=C/CC(=O)O)OC(F)(F)F: 8.0

C5H10S2 (±0.7 kJ/mol):

CSC[C@H]1C[C@@H]1S: 0.0
CSC[C@H]1C[C@H]1S: 0.7

C7H10O3 (±1.9 kJ/mol):

C=CCC(=O)CCC(=O)O: 0.0
C=C(C)CC(=O)CC(=O)O: 0.5
C=CCCC(=O)OC(C)=O: 10.4
O=C(O)CC(=O)CC1CC1: 39.2
CC(=O)OCC(=O)C1CC1: 58.0
C=C(C)CC(=O)C(=O)OC: 69.3
OCC[C@H](O)c1ccco1: 88.0
C#CCC[C@H](O)CC(=O)O: 102.5
CC#C[C@H](O)CCC(=O)O: 104.8
COC[C@H](O)c1ccco1: 133.1
CC#C[C@H](O)COC(C)=O: 140.9
C#CC[C@H](O)CC(=O)OC: 144.8

C9H17NO (±0.9 kJ/mol):

C1C[C@H]2CCOCC[C@@H]2CN1: 0.0
C1C[C@H]2CCOCC[C@H]2CN1: 11.7